Conformers, computed (isolated molecules, atoms numbered as in the SMILES, hydrogens last, ±0.4 kJ/mol):

**COC[C@H](O)/C=C/C(=O)c1ccco1**

| conformer | shape | energy above the lowest (kJ/mol) |
| --- | --- | --- |
| 1 | C1-O2-C3-C4 175°; O2-C3-C4-O5 -58°; C3-C4-O5-H21 46°; C3-C4-C6-C7 121°; C6-C7-C8-O9 3°; hydrogen bond O5-H···O2 2.24 Å | 0.00 |
| 2 | C1-O2-C3-C4 -175°; O2-C3-C4-O5 58°; C3-C4-O5-H21 -47°; C3-C4-C6-C7 127°; C6-C7-C8-O9 -2°; hydrogen bond O5-H···O2 2.25 Å | 1.03 |
| 3 | C1-O2-C3-C4 98°; O2-C3-C4-O5 53°; C3-C4-O5-H21 -42°; C3-C4-C6-C7 124°; C6-C7-C8-O9 5°; hydrogen bond O5-H···O2 2.22 Å | 4.64 |
| 4 | C1-O2-C3-C4 -177°; O2-C3-C4-O5 57°; C3-C4-O5-H21 -45°; C3-C4-C6-C7 -118°; C6-C7-C8-O9 -5°; hydrogen bond O5-H···O2 2.22 Å | 5.26 |
| 5 | C1-O2-C3-C4 175°; O2-C3-C4-O5 -56°; C3-C4-O5-H21 47°; C3-C4-C6-C7 -17°; C6-C7-C8-O9 4°; hydrogen bond O5-H···O2 2.21 Å | 6.46 |

**C=Cn1c(OC)cc(N(O)C(F)F)c1C(F)(F)F**

| conformer | shape | energy above the lowest (kJ/mol) |
| --- | --- | --- |
| 1 | C1-C2-N3-C4 -15°; N3-C4-O5-C6 -175°; C7-C8-N9-O10 -101°; C8-N9-O10-H26 -119°; C8-N9-C11-F12 -71° | 0.00 |
| 2 | C1-C2-N3-C4 -150°; N3-C4-O5-C6 180°; C7-C8-N9-O10 -15°; C8-N9-O10-H26 -126°; C8-N9-C11-F12 174° | 2.19 |
| 3 | C1-C2-N3-C4 7°; N3-C4-O5-C6 179°; C7-C8-N9-O10 -31°; C8-N9-O10-H26 -132°; C8-N9-C11-F12 58° | 2.33 |
| 4 | C1-C2-N3-C4 144°; N3-C4-O5-C6 -179°; C7-C8-N9-O10 -117°; C8-N9-O10-H26 -119°; C8-N9-C11-F12 -70° | 4.60 |
| 5 | C1-C2-N3-C4 149°; N3-C4-O5-C6 -180°; C7-C8-N9-O10 26°; C8-N9-O10-H26 131°; C8-N9-C11-F12 -58° | 6.70 |

**C=CCc1ccc(CF)cc1**

| conformer | shape | energy above the lowest (kJ/mol) |
| --- | --- | --- |
| 1 | C1-C2-C3-C4 -119°; C2-C3-C4-C5 -112°; C6-C7-C8-F9 -127° | 0.00 |
| 2 | C1-C2-C3-C4 -119°; C2-C3-C4-C5 59°; C6-C7-C8-F9 130° | 0.08 |
| 3 | C1-C2-C3-C4 -1°; C2-C3-C4-C5 -88°; C6-C7-C8-F9 -179° | 0.22 |

**C#CCC(=O)/N=C\C1CCC1**

| conformer | shape | energy above the lowest (kJ/mol) |
| --- | --- | --- |
| 1 | C2-C3-C4-O5 122°; C3-C4-N6-C7 107°; N6-C7-C8-C9 -135° | 0.00 |
| 2 | C2-C3-C4-O5 146°; C3-C4-N6-C7 117°; N6-C7-C8-C9 -126° | 2.22 |
| 3 | C2-C3-C4-O5 10°; C3-C4-N6-C7 115°; N6-C7-C8-C9 111° | 6.95 |